Relaxed molecules, computed positions (pm). Atoms in the order of the SMILES, hydrogens last

atom x y z
C1 250.8 -1.7 -439.6
O2 116.1 30.8 -411.3
C3 88.3 73.2 -285.0
C4 -45.0 106.3 -260.2
C5 -82.9 151.2 -134.8
C6 10.0 164.2 -31.3
C7 -33.0 208.3 105.7
C8 -76.2 96.5 196.5
C9 -79.0 -32.9 162.6
C10 -120.5 -139.8 250.5
C11 -129.6 -274.5 231.1
C12 -176.6 -330.2 354.1
C13 -192.5 -225.7 438.7
O14 -158.9 -108.8 377.6
C15 142.1 130.5 -57.7
C16 182.5 85.2 -183.4
H17 285.4 -84.5 -377.6
H18 316.1 84.4 -424.4
H19 253.3 -30.9 -544.0
H20 -116.6 96.9 -340.6
H21 -186.6 176.5 -116.6
H22 48.5 262.8 154.2
H23 -115.2 279.8 97.2
H24 -107.2 125.0 296.4
H25 -48.9 -64.1 63.4
H26 -105.7 -326.5 140.0
H27 -195.8 -433.6 376.5
H28 -225.0 -217.6 540.7
H29 215.9 139.2 21.0
H30 286.1 60.3 -199.9

Bonds of each atom but hydrogen, with their lengths:
C1: O2 141.4, H17 109.1, H18 109.1, H19 108.4
O2: C1 141.4, C3 136.1
C3: O2 136.1, C4 139.6, C16 139.1
C4: C3 139.6, C5 138.5, H20 108.1
C5: C4 138.5, C6 139.7, H21 108.3
C6: C5 139.7, C7 150.2, C15 138.9
C7: C6 150.2, C8 150.4, H22 109.4, H23 109.3
C8: C7 150.4, C9 133.8, H24 108.4
C9: C8 133.8, C10 144.5, H25 108.3
C10: C9 144.5, C11 136.4, O14 136.3
C11: C10 136.4, C12 143.0, H26 107.6
C12: C11 143.0, C13 135.4, H27 107.5
C13: C12 135.4, O14 136.1, H28 107.4
O14: C10 136.3, C13 136.1
C15: C6 138.9, C16 139.6, H29 108.2
C16: C3 139.1, C15 139.6, H30 107.8

Double bond: C8=C9
Aromatic bonds: C3:C4, C3:C16, C4:C5, C5:C6, C6:C15, C10:C11, C10:O14, C11:C12, C12:C13, C13:O14, C15:C16

SMILES: COc1ccc(C/C=C/c2ccco2)cc1

atom x y z
C1 29.4 154.7 -34.8
C2 28.3 22.3 -13.1
Si3 101.7 -93.7 -139.4
C4 -27.3 -36.2 110.0
C5 -146.5 -13.2 165.4
Cl6 -264.9 95.5 102.8
H7 -10.0 224.7 37.8
H8 70.9 196.0 -125.8
H9 208.6 -174.4 -76.9
H10 157.4 -13.9 -250.2
H11 -0.9 -186.4 -190.7
H12 32.6 -111.5 160.3
H13 -179.2 -64.2 254.6

Bonds of each atom but hydrogen, with their lengths:
C1: C2 134.2, H7 108.3, H8 108.2
C2: C1 134.2, Si3 186.5, C4 147.2
Si3: C2 186.5, H9 147.8, H10 147.5, H11 147.5
C4: C2 147.2, C5 133.4, H12 108.6
C5: C4 133.4, Cl6 172.5, H13 107.8
Cl6: C5 172.5

Double bonds: C1=C2, C4=C5

SMILES: C=C([SiH3])/C=C\Cl

atom x y z
C1 -82.7 279.2 199.4
C2 -59.0 189.6 82.1
C3 -97.6 62.0 76.5
C4 -71.9 -30.7 -39.6
C5 -62.3 49.4 -167.5
O6 41.1 75.6 -223.9
C7 51.8 -115.3 -17.3
O8 49.6 -220.4 -111.2
C9 170.2 -293.1 -110.6
H10 -142.0 366.1 170.5
H11 11.6 316.7 239.0
H12 -135.1 226.7 279.1
H13 -6.8 233.0 -2.5
H14 -149.0 18.8 161.8
H15 -157.5 -98.0 -50.2
H16 -158.5 87.7 -205.9
H17 52.5 -155.3 84.8
H18 140.9 -53.2 -30.7
H19 160.3 -372.6 -183.8
H20 254.6 -229.1 -137.8
H21 189.5 -337.0 -12.2

Bonds of each atom but hydrogen, with their lengths:
C1: C2 149.5, H10 109.1, H11 108.9, H12 108.9
C2: C1 149.5, C3 133.4, H13 108.5
C3: C2 133.4, C4 150.8, H14 108.6
C4: C3 150.8, C5 151.2, C7 151.5, H15 109.4
C5: C4 151.2, O6 120.7, H16 110.4
O6: C5 120.7
C7: C4 151.5, O8 141.0, H17 109.7, H18 109.4
O8: C7 141.0, C9 140.8
C9: O8 140.8, H19 108.5, H20 109.4, H21 109.5

Double bonds: C2=C3, C5=O6

SMILES: C/C=C/[C@@H](C=O)COC

atom x y z
C1 -237.3 -316.4 -192.3
C2 -172.3 -361.1 -62.7
C3 -101.9 -252.4 11.4
N4 -96.2 -132.8 -31.5
C5 -31.3 -39.1 52.9
O6 -56.6 -29.3 170.7
C7 65.8 49.7 -20.3
C8 132.1 152.0 68.5
C9 225.2 256.3 2.8
C10 170.3 360.9 102.3
C11 47.8 269.3 123.3
H12 -309.7 -237.3 -173.9
H13 -162.9 -277.0 -261.2
H14 -288.1 -399.9 -240.0
H15 -246.2 -403.6 5.8
H16 -100.1 -441.4 -80.4
H17 -55.0 -279.4 106.5
H18 10.5 98.2 -101.3
H19 139.3 -14.8 -69.4
H20 183.3 102.6 151.2
H21 332.2 236.3 2.4
H22 192.7 278.3 -98.9
H23 153.0 461.8 65.6
H24 231.6 365.8 192.2
H25 6.4 259.2 223.2
H26 -32.4 294.4 53.7

Bonds of each atom but hydrogen, with their lengths:
C1: C2 151.7, H12 108.8, H13 108.8, H14 108.8
C2: C1 151.7, C3 149.2, H15 109.4, H16 109.4
C3: C2 149.2, N4 127.2, H17 109.4
N4: C3 127.2, C5 141.8
C5: N4 141.8, O6 120.9, C7 150.6
O6: C5 120.9
C7: C5 150.6, C8 150.8, H18 109.4, H19 109.4
C8: C7 150.8, C9 154.5, C11 154.5, H20 109.1
C9: C8 154.5, C10 154.5, H21 108.9, H22 109.0
C10: C9 154.5, C11 154.4, H23 108.8, H24 108.9
C11: C8 154.5, C10 154.4, H25 108.6, H26 109.1

Double bonds: C3=N4, C5=O6

SMILES: CC/C=N/C(=O)CC1CCC1

atom x y z
C1 307.7 -125.6 6.1
N2 328.9 -129.1 148.7
C3 466.1 -110.6 191.2
C4 231.0 -90.7 236.6
C5 102.6 -50.7 218.2
C6 28.2 -22.0 98.2
C7 -101.1 17.0 100.7
C8 -182.6 50.7 -15.3
C9 -310.7 104.0 5.3
C10 -392.7 139.0 -100.8
C11 -345.9 119.5 -229.8
N12 -431.4 155.7 -342.8
O13 -540.5 205.1 -318.1
O14 -388.7 134.4 -455.5
C15 -220.1 66.2 -254.7
C16 -139.5 32.1 -147.6
H17 217.2 -180.3 -19.2
H18 391.8 -174.4 -42.6
H19 299.8 -23.4 -33.1
H20 473.8 -129.0 298.1
H21 530.3 -181.7 139.1
H22 502.6 -9.5 170.8
H23 264.2 -98.4 339.4
H24 47.6 -36.6 310.5
H25 77.9 -28.6 2.6
H26 -150.2 26.3 197.0
H27 -345.8 118.6 106.6
H28 -490.9 180.4 -85.4
H29 -187.7 51.8 -356.6
H30 -42.1 -10.3 -167.5

Bonds of each atom but hydrogen, with their lengths:
C1: N2 144.2, H17 108.7, H18 108.7, H19 109.7
N2: C1 144.2, C3 144.8, C4 137.1
C3: N2 144.8, H20 108.7, H21 109.0, H22 109.4
C4: N2 137.1, C5 135.7, H23 108.3
C5: C4 135.7, C6 144.1, H24 108.4
C6: C5 144.1, C7 135.1, H25 107.9
C7: C6 135.1, C8 145.7, H26 108.5
C8: C7 145.7, C9 140.3, C16 140.4
C9: C8 140.3, C10 138.6, H27 108.2
C10: C9 138.6, C11 138.6, H28 107.7
C11: C10 138.6, N12 146.3, C15 138.9
N12: C11 146.3, O13 122.3, O14 122.4
O13: N12 122.3
O14: N12 122.4
C15: C11 138.9, C16 138.3, H29 107.9
C16: C8 140.4, C15 138.3, H30 108.1

Double bonds: C4=C5, C6=C7, N12=O13
Aromatic bonds: C8:C9, C8:C16, C9:C10, C10:C11, C11:C15, C15:C16

SMILES: CN(C)/C=C\C=C\c1ccc([N+](=O)[O-])cc1

atom x y z
N1 133.3 -75.6 68.2
C2 19.3 -68.8 18.8
F3 -54.1 -179.7 4.9
C4 -58.1 49.0 -32.1
F5 17.7 162.8 -18.6
H6 174.5 17.2 71.3
H7 -82.6 34.7 -137.3
H8 -150.0 60.4 25.0

Bonds of each atom but hydrogen, with their lengths:
N1: C2 124.4, H6 101.6
C2: N1 124.4, F3 133.7, C4 149.9
F3: C2 133.7
C4: C2 149.9, F5 137.4, H7 109.0, H8 108.8
F5: C4 137.4

Double bond: N1=C2

SMILES: N=C(F)CF